Computed bond lengths and angles of C=C[C@H](N/C=C\F)NC(C)=O (isolated molecules, atoms numbered as in the SMILES, hydrogens last)

| bond | length (Å) |
| --- | --- |
| C1=C2 | 1.331 |
| C2-C3 | 1.502 |
| C3-N4 | 1.455 |
| N4-C5 | 1.394 |
| C5=C6 | 1.330 |
| C6-F7 | 1.351 |
| C3-N8 | 1.451 |
| N8-C9 | 1.366 |
| C9-C10 | 1.507 |
| C9=O11 | 1.219 |

| angle | value (degrees) |
| --- | --- |
| C1-C2-C3 | 125.9 |
| C2-C3-N4 | 110.2 |
| C2-C3-N8 | 111.3 |
| N4-C3-N8 | 113.9 |
| C3-N4-C5 | 116.3 |
| N4-C5-C6 | 125.1 |
| C5-C6-F7 | 120.3 |
| C3-N8-C9 | 119.2 |
| N8-C9-C10 | 115.8 |
| N8-C9-O11 | 121.6 |
| C10-C9-O11 | 122.5 |